Bond dissociation enthalpy by substituent (computed, isolated molecules, 298.15 K, machine-learned potential, ±0.6 kcal/mol)

substituent: molecule | product | bond dissociation enthalpy (kcal/mol)
- methoxy: COCOC(=O)c1cccc(C=O)c1 | COCO[C]=O + O=Cc1c[c]ccc1 | 105.9
- aminomethyl: NCCOC(=O)c1cccc(C=O)c1 | NCCO[C]=O + O=Cc1c[c]ccc1 | 107.2
- fluoro: O=Cc1cccc(C(=O)OCF)c1 | O=Cc1c[c]ccc1 + O=[C]OCF | 107.3
- methylthio: CSCOC(=O)c1cccc(C=O)c1 | CSCO[C]=O + O=Cc1c[c]ccc1 | 107.3
- tert-butyl: CC(C)(C)COC(=O)c1cccc(C=O)c1 | CC(C)(C)CO[C]=O + O=Cc1c[c]ccc1 | 107.5
- amino: NCOC(=O)c1cccc(C=O)c1 | NCO[C]=O + O=Cc1c[c]ccc1 | 107.6
- ethynyl: C#CCOC(=O)c1cccc(C=O)c1 | C#CCO[C]=O + O=Cc1c[c]ccc1 | 108.1
- chloro: O=Cc1cccc(C(=O)OCCl)c1 | O=Cc1c[c]ccc1 + O=[C]OCCl | 108.1
- acetamido: CC(=O)NCOC(=O)c1cccc(C=O)c1 | CC(=O)NCO[C]=O + O=Cc1c[c]ccc1 | 108.3
- hydroxy: O=Cc1cccc(C(=O)OCO)c1 | O=Cc1c[c]ccc1 + O=[C]OCO | 108.4
- trifluoromethyl: O=Cc1cccc(C(=O)OCC(F)(F)F)c1 | O=Cc1c[c]ccc1 + O=[C]OCC(F)(F)F | 109.0
- cyano: N#CCOC(=O)c1cccc(C=O)c1 | N#CCO[C]=O + O=Cc1c[c]ccc1 | 109.3